# Calculated conformers of CCCNC(=O)[C@@H](S)CCN (gas phase, atoms numbered as in the SMILES, hydrogens last, ±0.1 kcal/mol)

| conformer | shape | ΔE (kcal/mol) |
| --- | --- | --- |
| 1 | C1-C2-C3-N4 -178°; C2-C3-N4-C5 80°; C3-N4-C5-O6 10°; N4-C5-C7-S8 96°; C5-C7-S8-H21 57° | 0.00 |
| 2 | C1-C2-C3-N4 178°; C2-C3-N4-C5 -82°; C3-N4-C5-O6 -2°; N4-C5-C7-S8 117°; C5-C7-S8-H21 51° | 0.06 |
| 3 | C1-C2-C3-N4 -62°; C2-C3-N4-C5 -81°; C3-N4-C5-O6 -5°; N4-C5-C7-S8 -41°; C5-C7-S8-H21 -59° | 0.31 |
| 4 | C1-C2-C3-N4 65°; C2-C3-N4-C5 -160°; C3-N4-C5-O6 -3°; N4-C5-C7-S8 149°; C5-C7-S8-H21 -167°; hydrogen bond N4-H···N11 2.30 Å | 0.40 |
| 5 | C1-C2-C3-N4 -64°; C2-C3-N4-C5 105°; C3-N4-C5-O6 -3°; N4-C5-C7-S8 144°; C5-C7-S8-H21 32°; hydrogen bond N11-H···O6 2.16 Å | 0.70 |